Bonds broken and formed, computed (isolated molecules, 298.15 K, bond dissociation enthalpies in kcal/mol, from a machine-learned potential, ±0.6 kcal/mol)

C#CN1CCN(C(F)(F)F)CC1 + Cl -> C#CCl + FC(F)(F)N1CCNCC1: ΔH 12.4 kcal/mol
  broken: C-N in C#CN1CCN(C(F)(F)F)CC1 115.2, Cl-H in Cl 103.0
  formed: C-Cl in C#CCl 109.6, N-H in FC(F)(F)N1CCNCC1 96.2

COCC(=O)C=CCC(C)(C)C + N -> CC(C)(C)CN + C=CC(=O)COC: ΔH 12.9 kcal/mol
  broken: C-C in COCC(=O)C=CCC(C)(C)C 102.6, N-H in N 107.2
  formed: C-N in CC(C)(C)CN 86.1, C-H in C=CC(=O)COC 110.8